Heats of reaction (computed, isolated molecules, 298.15 K, ±1.7 to 4 kJ/mol):

reaction: type, reaction enthalpy (kJ/mol)
O=C(O)CC(=CF)C1CC1 + Br -> O=C(O)CC(Br)(CF)C1CC1: addition of hydrogen bromide to the C=C bond, -66.7
O=C(O)CC(=CF)C1CC1 -> CC(=CF)C1CC1 + O=C=O: loss of carbon dioxide, -32.2
O=C(O)CC(=CF)C1CC1 + C=CC=C -> O=C(O)CC1(C2CC2)CC=CCC1F: Diels-Alder reaction with 1,3-butadiene, -172.5
O=C(O)CC(=CF)C1CC1 + BrBr -> O=C(O)CC(Br)(C(F)Br)C1CC1: addition of bromine to the C=C bond, -104.3
O=C(O)CC(=CF)C1CC1 + C -> CC1CC1 + O=C(O)CC=CF: exchange of groups with methane, 23.6
O=C(O)CC(=CF)C1CC1 + ClCl -> O=C(O)C(Cl)C(=CF)C1CC1 + Cl: chlorination of a saturated carbon, -101.0
O=C(O)CC(=CF)C1CC1 + Cl -> O=C(O)CC(C(F)Cl)C1CC1: addition of hydrogen chloride to the C=C bond, -67.8
O=C(O)CC(=CF)C1CC1 + O -> O=C(O)CC(O)(CF)C1CC1: addition of water to the C=C bond, -58.7
COc1ccc(O)c(C#N)c1 + ClCl -> COc1cc(C#N)c(O)cc1Cl + Cl: chlorination of the aromatic ring, -112.3
COc1ccc(O)c(C#N)c1 + ClCl -> COc1ccc(O)c(C#N)c1Cl + Cl: chlorination of the aromatic ring, -105.7
COc1ccc(O)c(C#N)c1 + O[N+](=O)[O-] -> COc1cc(C#N)c(O)c([N+](=O)[O-])c1 + O: nitration of the aromatic ring with nitric acid, -121.5
COc1ccc(O)c(C#N)c1 + O -> COc1ccc(O)c(C(N)=O)c1: addition of water to the C≡N bond, -92.5
COc1ccc(O)c(C#N)c1 + ClCl -> N#Cc1cc(OCCl)ccc1O + Cl: chlorination of a saturated carbon, -122.4
COc1ccc(O)c(C#N)c1 + O[N+](=O)[O-] -> COc1ccc(O)c(C#N)c1[N+](=O)[O-] + O: nitration of the aromatic ring with nitric acid, -79.6
COc1ccc(O)c(C#N)c1 + C -> C#N + COc1ccc(O)c(C)c1: exchange of groups with methane, 42.7
CN(C)c1nc2ccc(O)cc2[nH]1 + O[N+](=O)[O-] -> CN(C)c1nc2c([N+](=O)[O-])cc(O)cc2[nH]1 + O: nitration of the aromatic ring with nitric acid, -115.5
CN(C)c1nc2ccc(O)cc2[nH]1 + O[N+](=O)[O-] -> CN(C)c1nc2cc([N+](=O)[O-])c(O)cc2[nH]1 + O: nitration of the aromatic ring with nitric acid, -148.9
CN(C)c1nc2ccc(O)cc2[nH]1 + ClCl -> CN(C)c1nc2cc(Cl)c(O)cc2[nH]1 + Cl: chlorination of the aromatic ring, -128.7
CN(C)c1nc2ccc(O)cc2[nH]1 + ClCl -> CN(C)c1nc2c(Cl)cc(O)cc2[nH]1 + Cl: chlorination of the aromatic ring, -119.9
CN(C)c1nc2ccc(O)cc2[nH]1 + ClCl -> CN(CCl)c1nc2ccc(O)cc2[nH]1 + Cl: chlorination of a saturated carbon, -136.7
FCC1=CC1 + Br -> FCC1(Br)CC1: addition of hydrogen bromide to the C=C bond, -171.6
FCC1=CC1 + BrBr -> FCC1(Br)CC1Br: addition of bromine to the C=C bond, -203.3
FCC1=CC1 + C -> CC1=CC1 + CF: exchange of groups with methane, 11.7
FCC1=CC1 + Cl -> FCC1CC1Cl: addition of hydrogen chloride to the C=C bond, -158.8
FCC1=CC1 + [H][H] -> FCC1CC1: hydrogenation of the C=C bond, -229.5
FCC1=CC1 + O -> OC1CC1CF: addition of water to the C=C bond, -144.5
FCC1=CC1 + Cl -> FCC1(Cl)CC1: addition of hydrogen chloride to the C=C bond, -164.9
FCC1=CC1 + ClCl -> FCC1=CC1Cl + Cl: chlorination of a saturated carbon, -136.8
O=C(OCC1CC1)c1cccc(S)c1 + ClCl -> O=C(OCC1CC1Cl)c1cccc(S)c1 + Cl: chlorination of a saturated carbon, -117.0
O=C(OCC1CC1)c1cccc(S)c1 + ClCl -> O=C(OCC1(Cl)CC1)c1cccc(S)c1 + Cl: chlorination of a saturated carbon, -122.6
O=C(OCC1CC1)c1cccc(S)c1 + O -> O=C(O)c1cccc(S)c1 + OCC1CC1: hydrolysis of the C(=O)-O bond, 18.4
O=C(OCC1CC1)c1cccc(S)c1 + O[N+](=O)[O-] -> O=C(OCC1CC1)c1cc(S)ccc1[N+](=O)[O-] + O: nitration of the aromatic ring with nitric acid, -101.4
O=C(OCC1CC1)c1cccc(S)c1 + C -> CC1CC1 + COC(=O)c1cccc(S)c1: exchange of groups with methane, 23.6
O=C(OCC1CC1)c1cccc(S)c1 + [H][H] -> CCCCOC(=O)c1cccc(S)c1: opening of the three-membered ring with hydrogen, -152.0
O=C(OCC1CC1)c1cccc(S)c1 + ClCl -> O=C(OCC1CC1)c1ccc(Cl)c(S)c1 + Cl: chlorination of the aromatic ring, -122.0
O=C(OCC1CC1)c1cccc(S)c1 + [H][H] -> CC(C)COC(=O)c1cccc(S)c1: opening of the three-membered ring with hydrogen, -159.4
O=C(O)C(CBr)C1CO1 + C -> CCBr + O=C(O)CC1CO1: exchange of groups with methane, 11.0
O=C(O)C(CBr)C1CO1 + O -> O=C(O)C(CBr)C(O)CO: opening of the epoxide with water, -105.7
O=C(O)C(CBr)C1CO1 + CO -> COC(=O)C(CBr)C1CO1 + O: esterification with methanol, -20.9
O=C(O)C(CBr)C1CO1 -> C=C(C(=O)O)C1CO1 + Br: loss of hydrogen bromide, 57.4
O=C(O)C(CBr)C1CO1 -> BrCCC1CO1 + O=C=O: loss of carbon dioxide, -33.2
O=C(O)C(CBr)C1CO1 + Cl -> O=C(O)C(CCl)C1CO1 + Br: exchange of bromine for chlorine, 9.0
O=C(O)C(CBr)C1CO1 + ClCl -> O=C(O)C(Cl)(CBr)C1CO1 + Cl: chlorination of a saturated carbon, -106.7
O=C(O)C(CBr)C1CO1 + CN -> CNC(=O)C(CBr)C1CO1 + O: condensation of the acid with methylamine, -36.2
C=CC(OC)SC#N + ClCl -> C=CC(OCCl)SC#N + Cl: chlorination of a saturated carbon, -129.1
C=CC(OC)SC#N + O -> COC(CCO)SC#N: addition of water to the C=C bond, -46.5
C=CC(OC)SC#N + OO -> C=CC(OC)S(=O)C#N + O: oxidation of the sulfur atom with hydrogen peroxide, -164.5
C=CC(OC)SC#N + O -> C=CC(OC)SC(N)=O: addition of water to the C≡N bond, -95.8
C=CC(OC)SC#N + ClCl -> C=CC(Cl)(OC)SC#N + Cl: chlorination of a saturated carbon, -124.7
C=CC(OC)SC#N + Br -> COC(SC#N)C(C)Br: addition of hydrogen bromide to the C=C bond, -76.7
C=CC(OC)SC#N + [H][H] -> CCC(OC)SC#N: hydrogenation of the C=C bond, -134.5
C=CC(OC)SC#N + C -> C=C + COC(C)SC#N: exchange of groups with methane, 13.0
C=CCNC(=O)CCO + ClCl -> C=CC(Cl)NC(=O)CCO + Cl: chlorination of a saturated carbon, -124.9
C=CCNC(=O)CCO + O -> CC(O)CNC(=O)CCO: addition of water to the C=C bond, -60.4
C=CCNC(=O)CCO + O -> C=CCN + O=C(O)CCO: hydrolysis of the C(=O)-N bond, 26.6
C=CCNC(=O)CCO + [H][H] -> CCCNC(=O)CCO: hydrogenation of the C=C bond, -130.0
C=CCNC(=O)CCO + C -> C=CCNC(C)=O + CCO: exchange of groups with methane, 22.6
C=CCNC(=O)CCO + Br -> CC(Br)CNC(=O)CCO: addition of hydrogen bromide to the C=C bond, -90.1
C=CCNC(=O)CCO -> C=CCNC(=O)CC=O + [H][H]: loss of hydrogen from the alcohol, 82.1
C=CCNC(=O)CCO + Br -> O=C(CCO)NCCCBr: addition of hydrogen bromide to the C=C bond, -75.2